# Calculated reaction energies (isolated molecules, 298.15 K, ±0.02 to 0.05 eV)

| reaction | type | reaction enthalpy (eV) |
| --- | --- | --- |
| Nc1ncnc(Cl)c1NO + Cl (hydrogen chloride) -> Nc1ncncc1NO + ClCl (chlorine) | reverse of the chlorination of the aromatic ring | 1.335 |
| Nc1nc(Cl)ncc1NO + Cl (hydrogen chloride) -> Nc1ncncc1NO + ClCl (chlorine) | reverse of the chlorination of the aromatic ring | 1.321 |
| Nc1nc([N+](=O)[O-])nn1C(F)F + O (water) -> Nc1ncnn1C(F)F + O[N+](=O)[O-] (nitric acid) | reverse of the nitration of the aromatic ring with nitric acid | 0.931 |
| Nc1ncnn1C(F)(F)Cl + Cl (hydrogen chloride) -> Nc1ncnn1C(F)F + ClCl (chlorine) | reverse of the chlorination of a saturated carbon | 1.016 |
| Nc1noc(Cl)n1 + Cl (hydrogen chloride) -> Nc1ncon1 + ClCl (chlorine) | reverse of the chlorination of the aromatic ring | 1.108 |
| Nc1noc([N+](=O)[O-])n1 + O (water) -> Nc1ncon1 + O[N+](=O)[O-] (nitric acid) | reverse of the nitration of the aromatic ring with nitric acid | 0.695 |
| Nc1nn(C=CC23CNC(Cl)CC2CNO3)cc1B(O)O + Cl (hydrogen chloride) -> Nc1nn(C=CC23CNCCC2CNO3)cc1B(O)O + ClCl (chlorine) | reverse of the chlorination of a saturated carbon | 1.464 |
| Nc1nn(C(Br)C(Br)C23CNCCC2CNO3)cc1B(O)O -> Nc1nn(C=CC23CNCCC2CNO3)cc1B(O)O + BrBr (bromine) | reverse of the addition of bromine to the C=C bond | 0.789 |